**Reaction enthalpies from bond strengths (computed, gas phase, 298.15 K, bond dissociation enthalpies in kcal/mol, ±0.5 kcal/mol)**

CC#CCOCOCCC + [H][H] (hydrogen) → CCCOCO + CC#CC: ΔH -19.8 kcal/mol
  broken: O-C in CC#CCOCOCCC 71.9, H-H in [H][H] (hydrogen) 104.1
  formed: O-H in CCCOCO 105.0, C-H in CC#CC 90.8

CC#CCOCOCCC(C)=O + Cl (hydrogen chloride) → CC(=O)Cl (acetyl chloride) + CC#CCOCOCC: ΔH 1.0 kcal/mol
  broken: C-C in CC#CCOCOCCC(C)=O 84.6, Cl-H in Cl (hydrogen chloride) 103.0
  formed: C-Cl in CC(=O)Cl (acetyl chloride) 84.2, C-H in CC#CCOCOCC 102.4

CC#CCOCOCP(C)C + Cl (hydrogen chloride) → CC#CCOCOCCl + CPC: ΔH 8.7 kcal/mol
  broken: C-P in CC#CCOCOCP(C)C 69.4, Cl-H in Cl (hydrogen chloride) 103.0
  formed: C-Cl in CC#CCOCOCCl 83.6, P-H in CPC 80.1